Geometry, calculated (gas phase, Å, at the energy minimum)

37
C12H22O2Si
H 0.4700 -3.4438 -2.1039
H 1.1424 1.2856 3.3719
H -1.5974 1.3773 1.9410
C -0.4525 2.4669 -0.2490
H -0.8687 0.0320 -0.1372
Si 0.5863 -0.9913 -1.7974
C -0.5283 1.5228 2.0540
H 2.4490 -0.0071 -0.5118
H 2.7688 -1.7103 -0.8565
C -0.2434 -2.6647 -1.8304
C 0.0554 -0.5407 3.3405
H 1.9222 -1.1845 -3.8753
H 0.0911 -0.8135 5.4645
O -0.3907 -1.1955 2.4246
H 1.6010 0.5058 -3.4677
H 1.6275 -1.2664 0.4193
H 1.6653 -0.9103 4.6958
O -0.0142 1.5616 -1.2607
C 0.6153 -1.1820 4.5828
C 1.1672 -0.4940 -3.4964
H -1.7478 2.0991 -2.9743
H 0.5199 -2.2610 4.5177
H -0.3979 1.3512 4.1976
H -1.5446 2.4628 -0.1864
C 0.0957 0.9794 3.2952
H -0.1245 3.4536 -0.5738
C -0.6721 0.2941 -1.1863
H 0.3356 -0.4787 -4.2017
C 1.9941 -0.9962 -0.5728
H 1.2328 2.2071 1.1458
H -1.0591 -2.6923 -2.5539
H -3.2988 1.1422 -3.3191
H -0.6492 -2.9165 -0.8492
C -2.3593 1.2263 -2.7930
C -1.9612 0.2808 -1.9404
H -2.5862 -0.5916 -1.7772
C 0.1563 2.0920 1.0635
SMILES: C=C[C@H](OC/C=C/CC(C)=O)[Si](C)(C)C

30
C9H17N3Si
H 2.0080 2.7819 0.3925
C -1.2880 2.0851 0.3430
C -0.0135 -2.8785 -0.2270
C -0.5542 -0.9181 -1.9804
C -0.7810 -2.2607 -2.2644
C 0.7982 -1.3159 1.5356
H -2.1799 1.8737 -0.2495
H -0.7904 -0.1850 -2.7399
H -1.1934 -2.5555 -3.2211
H 0.1933 -3.6862 0.4670
H 1.7982 -0.8820 1.4769
H 1.2390 1.6420 -2.7084
H -0.4780 2.0491 -2.7488
H -1.2759 -1.8752 2.7981
N -1.3283 -0.8786 2.5976
H 0.4028 -0.1074 3.1275
H 0.8860 -2.2770 2.0611
Si 0.2230 1.3337 -0.4518
H -1.1808 3.1704 0.3991
N -0.5171 -3.2456 -1.4079
C 0.2504 -1.5661 0.1562
H -1.4377 1.7020 1.3507
C 1.7836 1.7188 0.5024
C -0.0277 -0.5234 -0.7463
C 0.4290 2.1084 -2.1462
N -0.0420 -0.3697 2.2589
H -1.9161 -0.7776 1.7799
H 1.6836 1.5063 1.5643
H 2.6384 1.1644 0.1115
H 0.6707 3.1667 -2.0306
SMILES: C[Si](C)(C)c1ccncc1CNN

17
C4H9NO3
N -0.0683 1.6392 1.4132
H 1.2590 -0.3236 0.3108
O -0.4021 -0.4575 2.4107
H -0.4814 -1.3820 2.1500
O 1.2628 -1.3811 -2.2842
H 0.2941 -2.1725 -0.5739
C 0.1868 -0.3657 0.0860
C -0.5586 0.3063 1.2283
H -1.6201 0.3670 0.9655
H 0.5547 0.1508 -3.3632
H 0.2082 1.3621 -1.2081
C -0.0805 0.3098 -1.2443
O -0.2510 -1.7158 0.0748
H -0.6475 2.1274 2.0819
C 0.6327 -0.3512 -2.3847
H 0.8629 1.5962 1.8095
H -1.1515 0.2908 -1.4721
SMILES: N[C@H](O)[C@@H](O)CC=O